Calculated reaction enthalpies from bond strengths (isolated molecules, 298.15 K, bond dissociation enthalpies in kJ/mol, ±2 kJ/mol)

CCCSCC(F)(F)F + F (hydrogen fluoride) → FCC(F)(F)F + CCCS
Broken: C-S in CCCSCC(F)(F)F 310, F-H in F (hydrogen fluoride) 570
Formed: C-F in FCC(F)(F)F 462, S-H in CCCS 364
ΔH = 880 - 826 = 54 kJ/mol

CCCSCC1CC1 + Cl (hydrogen chloride) → CCl (chloromethane) + CCSCC1CC1
Broken: C-C in CCCSCC1CC1 371, Cl-H in Cl (hydrogen chloride) 431
Formed: C-Cl in CCl (chloromethane) 350, C-H in CCSCC1CC1 420
ΔH = 802 - 770 = 32 kJ/mol

CCCSCC1CO1 + N (ammonia) → NC1CO1 (aminooxirane) + CCCSC
Broken: C-C in CCCSCC1CO1 372, N-H in N (ammonia) 449
Formed: C-N in NC1CO1 (aminooxirane) 408, C-H in CCCSC 390
ΔH = 821 - 798 = 23 kJ/mol